Tautomeric equilibria (calculated, gas phase, 298.15 K, machine-learned potential, ±2 kJ/mol)

{"tautomer_a": "COC(=O)C(C)N=O", "tautomer_b": "COC(=O)C(C)=NO", "delta_h_a_to_b_kj_per_mol": -72.7, "delta_g_a_to_b_kj_per_mol": -71.1}
{"tautomer_a": "CC(=O)OC1=CC1C(=O)O", "tautomer_b": "CC(=O)OC1=CC1=C(O)O", "delta_h_a_to_b_kj_per_mol": 154.5, "delta_g_a_to_b_kj_per_mol": 150.8}
{"tautomer_a": "CC(=O)OC1=CC1C(=O)O", "tautomer_b": "C=C(O)OC1=CC1C(=O)O", "delta_h_a_to_b_kj_per_mol": 95.6, "delta_g_a_to_b_kj_per_mol": 101.0}
{"tautomer_a": "CC(=O)OC1=CC1C(=O)O", "tautomer_b": "C=C(O)OC1=CC1=C(O)O", "delta_h_a_to_b_kj_per_mol": 258.3, "delta_g_a_to_b_kj_per_mol": 260.6}
{"tautomer_a": "CC(=O)CCN(C=O)CCO", "tautomer_b": "CC(O)=CCN(C=O)CCO", "delta_h_a_to_b_kj_per_mol": 36.6, "delta_g_a_to_b_kj_per_mol": 36.5}
{"tautomer_a": "CC(=O)CCN(C=O)CCO", "tautomer_b": "C=C(O)CCN(C=O)CCO", "delta_h_a_to_b_kj_per_mol": 49.6, "delta_g_a_to_b_kj_per_mol": 49.4}
{"tautomer_a": "O=[N+]([O-])C1CCOC1", "tautomer_b": "[O-][N+](O)=C1CCOC1", "delta_h_a_to_b_kj_per_mol": 48.4, "delta_g_a_to_b_kj_per_mol": 47.7}
{"tautomer_a": "CC(C)(C)CNC(=O)C(N)CN", "tautomer_b": "CC(C)(C)CNC(O)C(=N)CN", "delta_h_a_to_b_kj_per_mol": 96.6, "delta_g_a_to_b_kj_per_mol": 95.1}
{"tautomer_a": "CC(C)(C)CNC(=O)C(N)CN", "tautomer_b": "CC(C)(C)CNC(O)=C(N)CN", "delta_h_a_to_b_kj_per_mol": 103.7, "delta_g_a_to_b_kj_per_mol": 104.9}
{"tautomer_a": "CC(C)(C)CNC(=O)C(N)CN", "tautomer_b": "CC(C)(C)CNC(O)C(N)=CN", "delta_h_a_to_b_kj_per_mol": 111.1, "delta_g_a_to_b_kj_per_mol": 108.2}
{"tautomer_a": "CC(C)(C)CNC(=O)C(N)CN", "tautomer_b": "CC(C)(C)CNC(O)C(N)C=N", "delta_h_a_to_b_kj_per_mol": 114.6, "delta_g_a_to_b_kj_per_mol": 113.3}
{"tautomer_a": "NC(=O)c1cccnc1C1CC1", "tautomer_b": "N=C(O)c1cccnc1C1CC1", "delta_h_a_to_b_kj_per_mol": 46.2, "delta_g_a_to_b_kj_per_mol": 48.4}
{"tautomer_a": "OCCc1ccc(S)o1", "tautomer_b": "OCCC1=CCC(=S)O1", "delta_h_a_to_b_kj_per_mol": 17.0, "delta_g_a_to_b_kj_per_mol": 18.3}